**Computed geometry (isolated molecules, Å, at the energy minimum)**

33
C9H14BrClF2N3O2P
H -1.044 -2.154 0.076
H -1.042 2.472 -0.401
H -0.910 3.814 2.151
H 1.577 -0.596 0.923
F 0.258 0.646 -2.767
C -0.981 1.557 -0.992
C 0.920 1.183 3.329
C 0.908 -3.773 -3.342
H 1.945 -3.641 -3.644
O 0.637 -1.314 -0.796
N -1.695 3.180 2.074
C -0.307 1.275 2.649
F 0.579 2.745 -2.272
H -1.309 -1.425 -1.523
C 0.332 1.520 -1.725
H -2.524 3.710 2.315
H -1.426 2.386 4.058
N 1.790 0.411 2.682
C 1.139 -2.417 -1.408
Cl 1.053 -3.856 -0.285
H 1.192 1.249 -1.115
H 1.201 1.636 4.266
H 0.260 -3.772 -4.210
C -0.134 0.502 1.507
H 0.792 -4.698 -2.782
C -1.517 2.066 3.016
C -0.790 -1.313 -0.571
O 0.484 -2.659 -2.556
Br 3.045 -2.015 -1.675
H -2.406 1.437 2.944
H -1.780 1.590 -1.735
P -1.382 0.231 0.228
N 1.136 0.022 1.582
SMILES: CO[C@@](Cl)(Br)OC[P@](CC(F)F)c1[nH]ncc1CN

35
C12H14ClF2NO5
H 2.094 1.599 0.416
N -1.175 0.555 -1.394
F -1.997 1.658 0.367
C -0.939 -1.644 -1.640
H -0.211 -1.473 -3.755
H 1.177 0.465 -0.587
O -0.083 3.294 0.684
C -0.814 -3.372 0.094
F -1.784 2.726 -1.505
C -0.970 -3.127 -1.383
H -0.165 -3.616 -1.928
H -1.690 -0.728 0.244
Cl 1.044 3.007 -1.684
H 0.500 -3.644 1.409
H 1.176 -1.294 0.805
H 2.258 -0.456 1.936
C 1.206 -0.619 1.665
O 0.454 -3.658 0.438
C -0.546 -0.996 -2.851
C -1.216 1.806 -0.710
H 1.812 4.144 0.719
C -0.691 0.353 -2.669
C -1.313 -0.665 -0.760
H 1.427 3.056 2.088
O 0.613 -2.450 3.069
H 0.654 4.650 1.967
O 0.559 0.603 1.385
H -1.922 -3.553 -1.698
C 1.034 3.806 1.403
H -0.507 1.183 -3.326
C 1.096 1.193 0.226
H -0.076 -0.599 3.476
C 0.516 -1.269 2.834
O -1.703 -3.258 0.899
C 0.181 2.322 -0.234
SMILES: CO[C@@](Cl)(COCC=O)C(F)(F)n1ccc(CC(=O)O)c1

36
C12H13Cl3N4O4
Cl -0.848 -0.601 3.337
C -2.403 -3.121 -2.370
O -0.307 0.096 -1.261
C 1.360 2.327 -0.380
C 0.179 0.976 1.400
O -0.632 4.324 -0.964
H 0.604 5.439 1.768
Cl 2.284 -1.647 -1.904
C 0.825 -1.976 -0.865
O 1.180 -2.665 0.257
C -1.422 -2.744 -1.296
H 0.815 -0.995 1.430
H -1.960 -3.768 -3.123
H 0.652 -4.616 -0.203
Cl -1.716 2.106 4.724
H 1.907 -4.368 1.034
C 1.528 -4.035 0.075
H 2.302 -4.132 -0.685
C -0.511 0.918 2.611
H -2.743 -2.205 -2.853
C 0.222 4.733 1.043
C -0.890 2.117 3.212
C 0.291 -0.579 -0.460
H -3.257 -3.609 -1.912
O -1.730 -2.521 -0.145
H 2.121 1.548 -0.355
H 0.070 -2.590 -2.701
C 0.481 2.219 0.826
N -0.646 3.291 2.677
N -0.106 -2.660 -1.713
H -0.829 4.863 -1.733
N 0.614 -0.221 0.814
C -0.000 3.342 1.503
N -0.066 5.250 -0.089
H 0.782 2.207 -1.292
H 1.849 3.298 -0.404
SMILES: CO[C@@](Cl)(NC(C)=O)C(=O)Nc1c(C)c(/C=N\O)nc(Cl)c1Cl

24
C7H10ClN3O2S
C -0.525 -0.140 0.106
H 3.773 0.411 0.593
N -2.434 1.006 1.289
H -1.664 -1.819 -3.976
H 0.570 -1.842 0.882
H 0.457 1.225 1.480
C -0.958 -1.469 -3.238
S 1.098 -0.892 -2.162
H 2.760 1.246 1.797
H -1.182 -2.081 0.784
H -0.505 -1.071 2.070
O -1.583 1.013 2.409
H -2.552 0.467 -0.606
C -0.398 -1.369 1.031
C 2.894 1.030 0.735
C 0.568 0.872 0.459
H -2.132 1.439 3.071
C -1.901 0.483 0.256
O 1.791 0.280 0.244
C -0.375 -0.626 -1.320
H 3.000 1.962 0.182
Cl 0.377 2.365 -0.561
N -1.406 -0.997 -2.040
N 0.327 -1.494 -3.486
SMILES: CO[C@@H](Cl)[C@@](C)(/C=N\O)c1ncns1

24
C7H10ClN3O2S
Cl -1.479 -2.134 1.319
C -2.962 0.620 0.858
H 0.750 -1.572 -2.139
H -0.634 0.024 1.607
H -3.502 -0.206 1.321
C 0.275 -0.698 -0.236
H 1.668 -2.414 0.116
H -0.453 -2.488 -1.208
C -0.117 -1.491 -1.487
C -0.921 -0.518 0.707
H -2.547 1.269 1.631
O 1.655 0.208 1.947
N 1.147 2.973 -1.342
H 2.272 0.377 2.662
H -3.629 1.188 0.219
O -1.925 0.123 0.021
H 3.084 2.478 -1.899
N 1.991 0.827 -1.144
S -0.122 2.117 -0.735
C 2.144 2.135 -1.495
C 0.778 0.657 -0.683
H -0.917 -0.985 -2.021
N 2.056 -1.057 1.499
C 1.388 -1.436 0.484
SMILES: CO[C@@H](Cl)[C@](C)(/C=N\O)c1ncns1

28
C8H9ClF2N6OS
H 3.624 -1.427 2.393
C -0.805 -0.294 1.175
H 3.287 -2.290 0.873
N -1.315 0.406 -1.584
N -1.797 -1.075 0.680
N -0.833 -0.297 2.486
N -2.436 0.587 -3.652
C -1.409 0.971 -2.830
H 3.995 -0.653 0.833
H 2.223 0.081 -0.452
H 0.905 1.374 2.228
N -1.882 -1.103 2.871
H -3.264 0.277 -3.175
H -2.605 1.208 -4.424
C -0.246 0.876 -0.991
S 0.597 1.978 -1.996
C 0.661 1.651 1.210
O 2.004 -0.752 1.403
H -3.292 -2.202 1.731
C 1.499 -0.442 0.176
C -2.440 -1.549 1.776
H -2.025 -1.144 -0.299
C 3.310 -1.317 1.362
C 0.235 0.433 0.371
N -0.490 1.822 -3.220
F 1.747 2.236 0.624
Cl 1.077 -1.923 -0.781
F -0.327 2.569 1.212
SMILES: CO[C@@H](Cl)[C@](c1nnc[nH]1)(c1nc(N)ns1)C(F)F